Computed forces (±0.00018 hartree/bohr), one bond to hydrogen stretched or pressed. Atoms in the order of the SMILES, hydrogens last

molecule,bond,relaxed length (bohr),length (bohr),"force on H, away from its neighbour (hartree/bohr)",energy above the relaxed shape (hartree)
COc1cccc(OC)c1,C10–H20,2.038,2.649,-0.0958,0.0393